## Computed conformers of C=C(CN)[C@@H]1CN[C@H]([Si](C)(C)CCc2ccccc2P(C)C)C1 (gas phase, atoms numbered as in the SMILES, hydrogens last, ±0.1 kcal/mol)

conformer,shape,relative energy (kcal/mol)
1,C1-C2-C3-N4 -3°; C2-C3-N4-H28 -57°; C1-C2-C5-C6 -18°; N7-C8-Si9-C10 66°; C8-Si9-C12-C13 -84°,0.00
2,C1-C2-C3-N4 3°; C2-C3-N4-H28 -175°; C1-C2-C5-C6 108°; N7-C8-Si9-C10 -54°; C8-Si9-C12-C13 68°,0.21
3,C1-C2-C3-N4 -123°; C2-C3-N4-H28 70°; C1-C2-C5-C6 80°; N7-C8-Si9-C10 180°; C8-Si9-C12-C13 -173°,0.54
4,C1-C2-C3-N4 -8°; C2-C3-N4-H28 -65°; C1-C2-C5-C6 -128°; N7-C8-Si9-C10 -63°; C8-Si9-C12-C13 44°,0.62
5,C1-C2-C3-N4 -8°; C2-C3-N4-H28 -67°; C1-C2-C5-C6 111°; N7-C8-Si9-C10 -62°; C8-Si9-C12-C13 50°,1.27